Conformers of O=C(O)C[C@H](Cl)CBr (calculated, gas phase, atoms numbered as in the SMILES, hydrogens last, ±0.004 eV)

conformer: shape, relative energy (eV)
1: O1-C2-O3-H9 0°; O1-C2-C4-C5 -29°; C2-C4-C5-Cl6 -71°; C4-C5-C7-Br8 -67°, 0.000
2: O1-C2-O3-H9 0°; O1-C2-C4-C5 8°; C2-C4-C5-Cl6 -171°; C4-C5-C7-Br8 55°, 0.015
3: O1-C2-O3-H9 0°; O1-C2-C4-C5 -29°; C2-C4-C5-Cl6 -72°; C4-C5-C7-Br8 55°, 0.063
4: O1-C2-O3-H9 1°; O1-C2-C4-C5 5°; C2-C4-C5-Cl6 -168°; C4-C5-C7-Br8 -174°, 0.064
5: O1-C2-O3-H9 0°; O1-C2-C4-C5 -32°; C2-C4-C5-Cl6 -69°; C4-C5-C7-Br8 -174°, 0.093

14
O=C(O)C[C@H](Cl)CBr conformer 1, 0.000 eV
O -0.800 -2.231 0.491
C -0.112 -1.752 -0.370
O 0.303 -2.440 -1.449
C 0.425 -0.346 -0.366
C -0.490 0.596 0.384
Cl -1.992 0.838 -0.573
C 0.096 1.972 0.604
Br 1.620 1.884 1.809
H -0.056 -3.332 -1.357
H 1.395 -0.375 0.137
H 0.587 -0.005 -1.387
H -0.804 0.150 1.323
H 0.452 2.411 -0.323
H -0.625 2.629 1.076

14
O=C(O)C[C@H](Cl)CBr conformer 2, 0.015 eV
O -0.439 -1.907 0.481
C -1.154 -0.959 0.278
O -2.460 -1.077 -0.013
C -0.733 0.484 0.335
C 0.767 0.636 0.490
Cl 1.132 2.359 0.802
C 1.591 0.127 -0.673
Br 1.077 0.901 -2.376
H -2.658 -2.022 -0.015
H -1.084 0.995 -0.560
H -1.241 0.944 1.183
H 1.104 0.096 1.373
H 2.639 0.371 -0.535
H 1.459 -0.946 -0.771

14
O=C(O)C[C@H](Cl)CBr conformer 3, 0.063 eV
O 0.294 1.459 -1.933
C -0.247 0.403 -1.737
O -0.757 -0.355 -2.722
C -0.482 -0.212 -0.383
C 0.581 0.210 0.610
Cl 2.124 -0.603 0.214
C 0.208 -0.035 2.053
Br -0.280 -1.876 2.425
H -0.598 0.123 -3.546
H -1.458 0.144 -0.039
H -0.540 -1.294 -0.463
H 0.780 1.275 0.492
H 1.036 0.198 2.713
H -0.660 0.563 2.316

14
O=C(O)C[C@H](Cl)CBr conformer 4, 0.064 eV
O 1.775 -0.940 0.203
C 1.266 -0.475 -0.783
O 1.948 -0.234 -1.917
C -0.186 -0.108 -0.933
C -0.961 -0.271 0.365
Cl -2.704 -0.148 -0.012
C -0.567 0.783 1.374
Br -1.389 0.491 3.101
H 2.859 -0.512 -1.755
H -0.261 0.914 -1.308
H -0.610 -0.750 -1.704
H -0.804 -1.264 0.779
H 0.504 0.744 1.544
H -0.872 1.772 1.046